Relaxed molecules: calculated positions (Å); atoms in the order of the SMILES, hydrogens last

O=S(=O)(O)OCCCS:

Bonds of each atom but hydrogen, with their lengths:
O1: S2 1.412
S2: O1 1.412, O3 1.411, O4 1.580, O5 1.564
O3: S2 1.411
O4: S2 1.580, H10 0.964
O5: S2 1.564, C6 1.454
C6: O5 1.454, C7 1.509, H11 1.088, H12 1.087
C7: C6 1.509, C8 1.523, H13 1.091, H14 1.092
C8: C7 1.523, S9 1.813, H15 1.087, H16 1.089
S9: C8 1.813, H17 1.340

Double bonds: O1=S2, S2=O3

| atom | x (Å) | y (Å) | z (Å) |
| --- | --- | --- | --- |
| O1 | 1.150 | 0.546 | -2.943 |
| S2 | 1.147 | -0.600 | -2.118 |
| O3 | 2.180 | -1.561 | -2.127 |
| O4 | -0.229 | -1.317 | -2.416 |
| O5 | 0.981 | -0.178 | -0.621 |
| C6 | 0.002 | 0.859 | -0.340 |
| C7 | 0.004 | 1.062 | 1.155 |
| C8 | -0.289 | -0.201 | 1.954 |
| S9 | -1.860 | -1.008 | 1.545 |
| H10 | -0.193 | -2.212 | -2.059 |
| H11 | -0.967 | 0.514 | -0.696 |
| H12 | 0.295 | 1.760 | -0.873 |
| H13 | 0.975 | 1.453 | 1.463 |
| H14 | -0.740 | 1.828 | 1.382 |
| H15 | -0.264 | 0.013 | 3.019 |
| H16 | 0.468 | -0.957 | 1.751 |
| H17 | -2.657 | 0.000 | 1.924 |

Clc1ncccc1-c1ccncc1:

Bonds of each atom but hydrogen, with their lengths:
Cl1: C2 1.734
C2: Cl1 1.734, N3 1.319, C7 1.402
N3: C2 1.319, C4 1.335
C4: N3 1.335, C5 1.386, H14 1.083
C5: C4 1.386, C6 1.386, H15 1.079
C6: C5 1.386, C7 1.393, H16 1.082
C7: C2 1.402, C6 1.393, C8 1.479
C8: C7 1.479, C9 1.393, C13 1.393
C9: C8 1.393, C10 1.388, H17 1.080
C10: C9 1.388, N11 1.336, H18 1.081
N11: C10 1.336, C12 1.334
C12: N11 1.334, C13 1.389, H19 1.083
C13: C8 1.393, C12 1.389, H20 1.081

Aromatic bonds: C2:N3, C2:C7, N3:C4, C4:C5, C5:C6, C6:C7, C8:C9, C8:C13, C9:C10, C10:N11, N11:C12, C12:C13

| atom | x (Å) | y (Å) | z (Å) |
| --- | --- | --- | --- |
| Cl1 | -1.350 | 0.269 | -2.581 |
| C2 | -0.015 | -0.580 | -1.872 |
| N3 | 0.661 | -1.355 | -2.698 |
| C4 | 1.723 | -2.002 | -2.212 |
| C5 | 2.144 | -1.886 | -0.897 |
| C6 | 1.417 | -1.066 | -0.048 |
| C7 | 0.295 | -0.387 | -0.518 |
| C8 | -0.474 | 0.481 | 0.400 |
| C9 | -1.844 | 0.327 | 0.600 |
| C10 | -2.485 | 1.147 | 1.518 |
| N11 | -1.870 | 2.096 | 2.229 |
| C12 | -0.559 | 2.239 | 2.030 |
| C13 | 0.177 | 1.463 | 1.143 |
| H14 | 2.252 | -2.633 | -2.915 |
| H15 | 3.012 | -2.425 | -0.549 |
| H16 | 1.699 | -0.954 | 0.991 |
| H17 | -2.403 | -0.420 | 0.056 |
| H18 | -3.546 | 1.035 | 1.694 |
| H19 | -0.072 | 3.015 | 2.607 |
| H20 | 1.238 | 1.633 | 1.023 |

FCCSSCC1CCC1:

Bonds of each atom but hydrogen, with their lengths:
F1: C2 1.391
C2: F1 1.391, C3 1.508, H11 1.088, H12 1.089
C3: C2 1.508, S4 1.813, H13 1.092, H14 1.087
S4: C3 1.813, S5 2.034
S5: S4 2.034, C6 1.817
C6: S5 1.817, C7 1.508, H15 1.093, H16 1.090
C7: C6 1.508, C8 1.547, C10 1.545, H17 1.092
C8: C7 1.547, C9 1.545, H18 1.087, H19 1.091
C9: C8 1.545, C10 1.545, H20 1.089, H21 1.086
C10: C7 1.545, C9 1.545, H22 1.092, H23 1.089

| atom | x (Å) | y (Å) | z (Å) |
| --- | --- | --- | --- |
| F1 | 1.993 | -2.666 | -2.295 |
| C2 | 2.175 | -2.438 | -0.935 |
| C3 | 2.281 | -0.953 | -0.692 |
| S4 | 2.487 | -0.594 | 1.073 |
| S5 | 0.698 | -1.117 | 1.888 |
| C6 | -0.233 | 0.443 | 1.877 |
| C7 | -0.596 | 0.938 | 0.500 |
| C8 | -1.642 | 2.073 | 0.390 |
| C9 | -2.218 | 1.358 | -0.853 |
| C10 | -1.516 | 0.065 | -0.382 |
| H11 | 3.082 | -2.954 | -0.626 |
| H12 | 1.318 | -2.855 | -0.408 |
| H13 | 3.176 | -0.548 | -1.168 |
| H14 | 1.409 | -0.435 | -1.083 |
| H15 | -1.136 | 0.204 | 2.444 |
| H16 | 0.334 | 1.185 | 2.439 |
| H17 | 0.309 | 1.214 | -0.045 |
| H18 | -1.278 | 3.091 | 0.277 |
| H19 | -2.342 | 2.034 | 1.226 |
| H20 | -1.775 | 1.738 | -1.772 |
| H21 | -3.298 | 1.333 | -0.963 |
| H22 | -2.175 | -0.545 | 0.239 |
| H23 | -1.055 | -0.574 | -1.133 |

CC(C)(C)[C@H]1CC[C@H]1S:

Bonds of each atom but hydrogen, with their lengths:
C1: C2 1.528, H10 1.092, H11 1.090, H12 1.093
C2: C1 1.528, C3 1.531, C4 1.528, C5 1.529
C3: C2 1.531, H13 1.091, H14 1.090, H15 1.092
C4: C2 1.528, H16 1.087, H17 1.091, H18 1.090
C5: C2 1.529, C6 1.543, C8 1.558, H19 1.096
C6: C5 1.543, C7 1.544, H20 1.088, H21 1.088
C7: C6 1.544, C8 1.546, H22 1.087, H23 1.091
C8: C5 1.558, C7 1.546, S9 1.817, H24 1.088
S9: C8 1.817, H25 1.338

| atom | x (Å) | y (Å) | z (Å) |
| --- | --- | --- | --- |
| C1 | -0.106 | 0.621 | -2.038 |
| C2 | 0.653 | 0.109 | -0.815 |
| C3 | 1.635 | -0.983 | -1.247 |
| C4 | 1.459 | 1.250 | -0.197 |
| C5 | -0.348 | -0.540 | 0.142 |
| C6 | 0.016 | -0.973 | 1.578 |
| C7 | -1.478 | -0.811 | 1.934 |
| C8 | -1.635 | 0.126 | 0.715 |
| S9 | -1.456 | 1.879 | 1.157 |
| H10 | 0.586 | 1.032 | -2.776 |
| H11 | -0.811 | 1.405 | -1.761 |
| H12 | -0.663 | -0.189 | -2.515 |
| H13 | 2.177 | -1.383 | -0.389 |
| H14 | 2.366 | -0.582 | -1.949 |
| H15 | 1.113 | -1.809 | -1.734 |
| H16 | 0.841 | 2.110 | 0.050 |
| H17 | 2.213 | 1.584 | -0.911 |
| H18 | 1.978 | 0.931 | 0.707 |
| H19 | -0.727 | -1.430 | -0.373 |
| H20 | 0.615 | -0.219 | 2.085 |
| H21 | 0.470 | -1.952 | 1.713 |
| H22 | -1.729 | -0.397 | 2.907 |
| H23 | -2.027 | -1.740 | 1.776 |
| H24 | -2.532 | 0.016 | 0.109 |
| H25 | -2.610 | 1.948 | 1.830 |